Enthalpies of homolysis of C=C(C)C1=CCCC1Oc1ccccc1 (computed, isolated molecules, 298.15 K, from a machine-learned potential, ±3 kJ/mol)

bond: radicals formed, enthalpy of homolysis (kJ/mol)
C-O: C=C(C)C1=CCC[CH]1 + phenoxy radical ([O]c1ccccc1), 234.9
C-H: C=C(C)C1=C[CH]CC1Oc1ccccc1 + hydrogen atom ([H]), 337.4
C-H: C=C(C)C1=CCC[C]1Oc1ccccc1 + hydrogen atom ([H]), 365.8
C-H: [CH2]C(=C)C1=CCCC1Oc1ccccc1 + hydrogen atom ([H]), 382.3
C-C: C=[C]C1=CCCC1Oc1ccccc1 + methyl radical ([CH3]), 391.1
C-H: C=C(C)C1=CC[CH]C1Oc1ccccc1 + hydrogen atom ([H]), 412.1
C-O: C=C(C)C1=CCCC1[O] + phenyl radical ([c]1ccccc1), 427.3
C-H: C=C(C)C1=CCCC1Oc1c[c]ccc1 + hydrogen atom ([H]), 469.9
C-H: [CH]=C(C)C1=CCCC1Oc1ccccc1 + hydrogen atom ([H]), 470.9
C-H: C=C(C)C1=CCCC1Oc1[c]cccc1 + hydrogen atom ([H]), 472.5
C-H: C=C(C)C1=CCCC1Oc1cc[c]cc1 + hydrogen atom ([H]), 475.4
C-H: C=C(C)C1=[C]CCC1Oc1ccccc1 + hydrogen atom ([H]), 475.7
C-C: C=[C]C + [C]1=CCCC1Oc1ccccc1, 494.5